## Calculated reaction thermochemistry (gas phase, 298.15 K, machine-learned potential, ±0.6 kcal/mol)

| reaction | type | reaction enthalpy (kcal/mol) | ΔG (kcal/mol) |
| --- | --- | --- | --- |
| CC(=O)OC(C)O = C=COC(C)=O + O | loss of water | 20.8 | 9.0 |
| CC(=O)OC(C)O + ClCl = CC(=O)OC(C)(O)Cl + Cl | chlorination of a saturated carbon | -30.6 | -29.7 |
| CC(=O)OC(O)CCC(=O)O + ClCl = CC(=O)OC(O)CC(Cl)C(=O)O + Cl | chlorination of a saturated carbon | -25.2 | -24.4 |
| CC(=O)OC(O)CCC(=O)O + CO = COC(=O)CCC(O)OC(C)=O + O | esterification with methanol | -5.2 | -3.7 |